# Isomers, calculated (gas phase, 298.15 K)

## C7H12O (±0.18 kcal/mol)

| isomer | enthalpy above the lowest of these (kcal/mol) |
| --- | --- |
| C=C[C@@H]1CCC[C@H]1O | 0.0 |
| C=C[C@@H]1CCC[C@@H]1O | 0.3 |

## C16H29ClN2O2 (±0.9 kcal/mol)

| isomer | enthalpy above the lowest of these (kcal/mol) |
| --- | --- |
| CC(=O)N[C@@H]1NCCCC[C@H]2CCO[C@@](Cl)(C(C)C)C[C@@H]21 | 0.0 |
| C[C@@H]1O[C@@H]2[C@H](CC[C@@H]1Cl)[C@H]1CCC[C@@H](CN)[C@@H]1N2CCO | 8.1 |

## C15H19NO2 (±0.3 kcal/mol)

| isomer | enthalpy above the lowest of these (kcal/mol) |
| --- | --- |
| C=C[C@@H](OC/C=C\NC(C)=O)c1ccc(C)cc1 | 0.0 |
| C=C[C@@H](OC/C=C/NC(C)=O)c1ccc(C)cc1 | 2.1 |